**Bonds broken and formed, calculated (isolated molecules, 298.15 K, bond dissociation enthalpies in kJ/mol, ±1.9 kJ/mol)**

O=[N+]([O-])c1csnn1 + hydrogen, [H][H] → c1csnn1 + O=[NH+][O-]
Broken: C-N in O=[N+]([O-])c1csnn1 290, H-H in hydrogen, [H][H] 435
Formed: C-H in c1csnn1 489, N-H in O=[NH+][O-] 294
ΔH = 725 - 783 = -58 kJ/mol

C=CC(N)C(=O)NC + water, O → methanol, CO + C=CC(N)C(N)=O
Broken: C-N in C=CC(N)C(=O)NC 409, O-H in water, O 496
Formed: C-O in methanol, CO 384, N-H in C=CC(N)C(N)=O 479
ΔH = 905 - 863 = 42 kJ/mol

FC1CC(Br)CO1 + ammonia, N → NBr + FC1CCCO1
Broken: Br-C in FC1CC(Br)CO1 284, N-H in ammonia, N 449
Formed: Br-N in NBr 218, C-H in FC1CCCO1 413
ΔH = 733 - 631 = 102 kJ/mol